Enthalpies of isomers of C11H20BN3O4S, computed (isolated molecules, 298.15 K, ±1.3 kJ/mol)

| isomer | relative enthalpy (kJ/mol) |
| --- | --- |
| O=C(CO[C@@H]1NCN[C@@H]2CC[C@@]21B(O)O)[C@@H]1CSCN1 | 0 |
| O=C(CO[C@@H]1NCN[C@H]2CC[C@@]21B(O)O)[C@@H]1CSCN1 | 39 |